**Computed conformers (gas phase, atoms numbered as in the SMILES, hydrogens last, ±0.004 eV)**

CC(=O)N[N@@]1C[C@H]1O:

| conformer | shape | ΔE (eV) |
| --- | --- | --- |
| 1 | C1-C2-N4-N5 173°; C2-N4-N5-C6 -23°; C6-C7-O8-H16 21°; hydrogen bond O8-H···O3 1.81 Å | 0.000 |
| 2 | C1-C2-N4-N5 -16°; C2-N4-N5-C6 160°; C6-C7-O8-H16 159° | 0.107 |
| 3 | C1-C2-N4-N5 161°; C2-N4-N5-C6 73°; C6-C7-O8-H16 31° | 0.150 |
| 4 | C1-C2-N4-N5 -18°; C2-N4-N5-C6 152°; C6-C7-O8-H16 -67° | 0.182 |

COC(=O)CC(=O)/C=C\[N+](=O)[O-]:

| conformer | shape | ΔE (eV) |
| --- | --- | --- |
| 1 | C1-O2-C3-O4 0°; O2-C3-C5-C6 -169°; C3-C5-C6-O7 109°; C5-C6-C8-C9 -86°; C8-C9-N10-O11 -176° | 0.000 |
| 2 | C1-O2-C3-O4 0°; O2-C3-C5-C6 143°; C3-C5-C6-O7 175°; C5-C6-C8-C9 -84°; C8-C9-N10-O11 -174° | 0.046 |

CC(=O)Nc1ccc2c(O)ccc(C(F)(F)F)c2c1:

| conformer | shape | ΔE (eV) |
| --- | --- | --- |
| 1 | C1-C2-N4-C5 -179°; C2-N4-C5-C6 -1°; C8-C9-O10-H26 -180°; C12-C13-C14-F15 120° | 0.000 |
| 2 | C1-C2-N4-C5 -178°; C2-N4-C5-C6 178°; C8-C9-O10-H26 180°; C12-C13-C14-F15 0° | 0.025 |
| 3 | C1-C2-N4-C5 -177°; C2-N4-C5-C6 -2°; C8-C9-O10-H26 0°; C12-C13-C14-F15 0° | 0.054 |
| 4 | C1-C2-N4-C5 -1°; C2-N4-C5-C6 -142°; C8-C9-O10-H26 -180°; C12-C13-C14-F15 -119° | 0.096 |
| 5 | C1-C2-N4-C5 177°; C2-N4-C5-C6 -177°; C8-C9-O10-H26 0°; C12-C13-C14-F15 -121° | 0.106 |

CN(C)[C@@H]1CC[C@@H]1C(=O)Nc1csnn1:

| conformer | shape | ΔE (eV) |
| --- | --- | --- |
| 1 | C1-N2-C4-C5 178°; C6-C7-C8-O9 76°; C7-C8-N10-C11 179°; C8-N10-C11-C12 -2°; hydrogen bond N10-H···N2 1.87 Å | 0.000 |
| 2 | C1-N2-C4-C5 23°; C6-C7-C8-O9 25°; C7-C8-N10-C11 176°; C8-N10-C11-C12 14°; hydrogen bond N10-H···N2 2.10 Å | 0.159 |
| 3 | C1-N2-C4-C5 -83°; C6-C7-C8-O9 48°; C7-C8-N10-C11 178°; C8-N10-C11-C12 12°; hydrogen bond N10-H···N2 2.00 Å | 0.162 |
| 4 | C1-N2-C4-C5 -176°; C6-C7-C8-O9 -19°; C7-C8-N10-C11 175°; C8-N10-C11-C12 1° | 0.167 |

CN(C)[C@@H]1CC[C@H]1C(=O)Nc1csnn1:

| conformer | shape | ΔE (eV) |
| --- | --- | --- |
| 1 | C1-N2-C4-C5 -83°; C6-C7-C8-O9 -29°; C7-C8-N10-C11 -179°; C8-N10-C11-C12 -2°; hydrogen bond N10-H···N2 2.29 Å | 0.000 |
| 2 | C1-N2-C4-C5 -65°; C6-C7-C8-O9 52°; C7-C8-N10-C11 179°; C8-N10-C11-C12 1° | 0.028 |
| 3 | C1-N2-C4-C5 -67°; C6-C7-C8-O9 -130°; C7-C8-N10-C11 179°; C8-N10-C11-C12 0° | 0.096 |

C=CCSSCN:

| conformer | shape | ΔE (eV) |
| --- | --- | --- |
| 1 | C1-C2-C3-S4 113°; C2-C3-S4-S5 -65°; C3-S4-S5-C6 -87°; S4-S5-C6-N7 -59°; S5-C6-N7-H15 62° | 0.000 |
| 2 | C1-C2-C3-S4 -115°; C2-C3-S4-S5 72°; C3-S4-S5-C6 -106°; S4-S5-C6-N7 59°; S5-C6-N7-H15 -65° | 0.010 |
| 3 | C1-C2-C3-S4 110°; C2-C3-S4-S5 67°; C3-S4-S5-C6 -93°; S4-S5-C6-N7 -55°; S5-C6-N7-H15 62° | 0.028 |
| 4 | C1-C2-C3-S4 109°; C2-C3-S4-S5 168°; C3-S4-S5-C6 85°; S4-S5-C6-N7 60°; S5-C6-N7-H15 58° | 0.028 |
| 5 | C1-C2-C3-S4 118°; C2-C3-S4-S5 72°; C3-S4-S5-C6 87°; S4-S5-C6-N7 60°; S5-C6-N7-H15 57° | 0.030 |